One bond to hydrogen stretched or pressed: calculated positions (Å) and forces (eV/Å, ±0.009); atoms in the order of the SMILES, hydrogens last

molecule                      bond     relaxed length (Å)  length (Å)  force on H, away from its neighbour (eV/Å)  energy above the relaxed shape (eV)
O=[N+]([O-])[C@H](S)c1ccccc1  C10–H17  1.08                0.94        6.76                                        0.39

O=[N+]([O-])[C@H](S)c1ccccc1

atom x y z Fx Fy Fz
O1 0.34 1.21 -2.76 -0.02 -0.02 0.00
N2 -0.39 0.26 -2.53 0.01 0.02 -0.01
O3 -0.50 -0.74 -3.23 0.00 -0.01 0.00
C4 -1.20 0.28 -1.25 0.01 0.01 0.02
S5 -2.11 1.82 -1.09 -0.02 -0.01 -0.01
C6 -0.30 -0.06 -0.09 0.03 0.04 -0.03
C7 -0.63 -1.15 0.71 -0.02 0.01 -0.01
C8 0.16 -1.48 1.81 0.01 -0.04 0.06
C9 1.29 -0.72 2.10 -0.10 -0.03 -0.04
C10 1.62 0.37 1.30 -5.31 -3.57 -1.35
C11 0.83 0.70 0.21 -0.12 -0.12 0.01
H12 -1.94 -0.50 -1.39 -0.01 -0.01 -0.01
H13 -1.05 2.57 -0.75 0.01 0.01 0.00
H14 -1.51 -1.74 0.48 0.01 0.00 0.00
H15 -0.10 -2.33 2.42 0.00 0.01 -0.02
H16 1.90 -0.98 2.95 0.00 0.00 0.00
H17 2.39 0.88 1.50 5.49 3.68 1.40
H18 1.10 1.54 -0.42 0.02 0.02 -0.01